## Geometry and vibrations (calculated, isolated molecules, Å, at the energy minimum)

### CN/C(=C/CC(C)(C)c1[nH]nc2cc(C)cnc12)c1ccncc1, C19H23N5

47
C19H23N5
H 1.27 -2.08 -3.57
H 2.39 -1.93 -1.43
C 3.83 1.47 1.67
C -4.82 0.28 0.98
H 3.79 2.04 0.74
N 0.12 1.88 -1.75
C -2.95 1.58 -0.12
H 2.72 1.12 -2.28
C -1.15 0.26 -1.10
C -1.49 -0.12 2.80
H 3.35 0.08 -0.32
H -2.26 0.55 3.15
C 0.06 0.53 -1.73
H -3.33 -1.78 0.15
C 1.70 -1.19 -1.03
H 1.14 -2.58 1.61
C -1.71 1.52 -0.80
H 4.56 0.67 1.54
H -5.57 -0.26 0.40
H 4.17 2.14 2.45
C 2.24 0.39 -2.94
N -0.92 2.53 -1.20
C -0.79 -2.26 2.52
N -1.72 -0.94 -0.77
H -3.42 2.52 0.13
H -0.99 -3.32 2.65
N 2.51 0.99 2.00
H 1.86 0.91 -3.82
H -0.29 -1.94 -2.74
C -2.86 -0.84 -0.14
C 1.91 0.03 1.19
N -1.73 -1.42 2.95
H -5.21 1.27 1.21
H 0.86 -1.73 -0.59
H -4.67 -0.26 1.91
C 0.51 -1.38 -3.22
H 3.02 -0.30 -3.27
C 2.40 -0.34 -0.01
C -3.53 0.38 0.22
C -0.33 0.40 2.23
H 0.87 2.42 -2.13
H -0.20 1.46 2.12
H 2.37 0.82 2.98
C 0.64 -0.49 1.77
H 0.10 -0.86 -4.09
C 1.14 -0.39 -2.24
C 0.40 -1.85 1.93

Frequencies (harmonic, cm-1): 23, 42, 48, 73, 80, 90, 105, 122, 124, 131, 160, 201, 226, 227, 245, 253, 260, 281, 299, 309, 316, 320, 343, 362, 388, 392, 407, 444, 452, 479, 504, 527, 534, 576, 592, 617, 640, 645, 652, 654, 683, 700, 744, 761, 769, 801, 823, 840, 847, 869, 886, 893, 909, 943, 957, 973, 979, 983, 1002, 1007, 1020, 1027, 1048, 1069, 1071, 1087, 1092, 1103, 1145, 1148, 1181, 1187, 1195, 1203, 1204, 1229, 1239, 1252, 1254, 1297, 1298, 1325, 1344, 1350, 1359, 1396, 1397, 1405, 1417, 1419, 1429, 1438, 1442, 1462, 1485, 1490, 1493, 1496, 1497, 1502, 1508, 1511, 1527, 1530, 1536, 1538, 1570, 1595, 1598, 1646, 1667, 1696, 2992, 3019, 3025, 3030, 3033, 3075, 3097, 3099, 3104, 3106, 3108, 3126, 3129, 3136, 3147, 3166, 3170, 3172, 3184, 3198, 3200, 3598, 3665
Zero-point energy: 248.0 kcal/mol
Entropy at 298.15 K (vibrations below 60 cm^-1 counted as 60): 638.7 J/(mol K)
Rotational constants (GHz): 0.322, 0.250, 0.192

### CN/C(=C\CC(C)(C)c1[nH]nc2cc(C)cnc12)c1ccncc1, C19H23N5

47
C19H23N5
C 1.54 -1.04 0.60
H 1.07 0.23 -2.83
H 0.03 0.61 4.42
H 3.08 -0.20 -1.53
H -2.84 1.86 -2.52
C -1.97 1.06 0.31
C 0.66 -1.60 -1.65
H -1.14 1.19 1.01
H -3.31 -0.58 4.21
H -2.81 0.62 0.85
C -2.02 3.75 -3.16
H 2.18 -3.83 -1.26
H 1.06 4.74 -3.00
C 1.99 -3.27 -0.35
H 1.36 2.50 -1.99
C -1.95 2.47 -2.61
C -2.34 -0.81 4.63
H -2.39 -2.34 2.43
N 2.34 -0.11 1.16
H 3.20 0.22 0.78
H 2.81 -3.44 0.34
C -0.72 1.98 -2.19
H 0.89 -2.20 -2.54
H 3.99 -1.43 -0.64
H -0.22 -2.04 -1.19
C -0.59 0.61 -1.65
C 0.76 -0.22 2.54
N -1.63 0.19 -0.81
C -0.16 -0.08 3.61
H 3.33 -1.80 -2.23
H -2.28 2.04 -0.05
C 0.38 2.82 -2.33
N -0.97 4.56 -3.30
N -0.66 -1.90 1.44
C 1.85 -1.77 -0.67
H -2.43 -1.78 5.13
C 0.21 4.08 -2.89
H -1.49 -0.75 -0.49
C -1.28 -0.86 3.56
H -2.97 4.14 -3.50
C -1.48 -1.74 2.45
H 1.07 -3.64 0.11
C 3.14 -1.26 -1.30
C 0.47 -1.14 1.50
N 1.92 0.42 2.33
C 0.42 -0.18 -2.07
H -2.10 -0.06 5.38

Frequencies (harmonic, cm-1): 18, 35, 48, 58, 69, 81, 94, 109, 123, 147, 159, 173, 196, 222, 237, 249, 261, 279, 288, 300, 310, 318, 332, 381, 390, 394, 419, 444, 457, 480, 520, 540, 563, 592, 621, 622, 646, 662, 671, 685, 704, 744, 752, 764, 787, 801, 817, 839, 856, 873, 891, 894, 915, 946, 957, 974, 983, 984, 1005, 1005, 1009, 1024, 1027, 1069, 1070, 1086, 1089, 1102, 1147, 1151, 1160, 1179, 1184, 1197, 1204, 1231, 1238, 1250, 1255, 1300, 1304, 1326, 1346, 1348, 1353, 1396, 1403, 1406, 1418, 1420, 1426, 1440, 1443, 1467, 1484, 1492, 1494, 1495, 1499, 1501, 1509, 1512, 1525, 1529, 1531, 1535, 1569, 1595, 1597, 1645, 1665, 1697, 3007, 3025, 3027, 3031, 3038, 3088, 3099, 3100, 3102, 3107, 3112, 3123, 3130, 3139, 3142, 3169, 3171, 3172, 3189, 3196, 3202, 3551, 3660
Zero-point energy: 248.2 kcal/mol
Entropy at 298.15 K (vibrations below 60 cm^-1 counted as 60): 647.2 J/(mol K)
Rotational constants (GHz): 0.343, 0.177, 0.143

### CN/C(=C/CN)[C@H]1[C@H](C#N)C[C@H]1N(C)c1ccccc1N(C)C, C18H27N5

50
C18H27N5
C -0.39 2.35 3.04
C -0.98 0.06 2.76
C 3.08 -0.54 1.35
N -1.16 3.47 -2.91
H 3.43 -1.22 0.58
H 0.07 -2.35 -0.53
H 1.40 2.03 0.10
C 3.53 0.86 3.24
C 3.98 -0.05 2.29
C 1.74 -0.16 1.36
H -1.34 -0.51 0.28
C 1.12 1.59 -0.85
H -0.74 -0.87 2.24
N -2.30 -0.90 -5.02
H 1.81 -2.44 -0.22
C -3.02 -1.66 -0.13
C 0.85 -2.07 0.17
N -2.02 -0.67 -0.46
H 5.02 -0.35 2.26
H -3.91 -1.52 -0.75
H 1.74 1.99 -1.64
C -1.85 -1.49 -2.72
C 1.28 0.73 2.34
N -0.08 1.12 2.34
C 2.20 1.24 3.27
C -0.82 2.67 -2.15
H -3.31 -1.53 0.91
H -2.72 -2.11 -2.56
H 1.86 1.93 4.03
H 0.66 -2.55 1.13
C -1.40 -0.72 -1.70
H -1.19 -2.54 -4.43
H -1.96 -0.92 -5.98
H 4.22 1.26 3.97
C -0.38 1.64 -1.23
C 1.06 0.05 -0.94
H -2.67 -2.69 -0.28
H -0.33 -1.04 -4.17
C -0.23 0.21 -1.81
N 0.83 -0.61 0.34
C -1.32 -1.51 -4.12
H -1.00 1.63 -0.34
H -1.41 2.63 2.82
H -2.43 0.07 -4.78
H 0.27 3.15 2.70
H -0.90 -0.13 3.85
H -0.30 2.26 4.14
H 0.09 0.29 -2.85
H 1.90 -0.42 -1.47
H -2.01 0.33 2.53

Frequencies (harmonic, cm-1): 22, 26, 35, 47, 56, 75, 82, 112, 115, 126, 132, 150, 178, 207, 219, 223, 236, 250, 267, 270, 289, 292, 303, 309, 318, 345, 366, 376, 386, 436, 467, 497, 512, 532, 539, 545, 565, 577, 591, 596, 624, 697, 710, 756, 769, 780, 792, 813, 830, 854, 871, 883, 911, 938, 958, 972, 983, 994, 1013, 1021, 1040, 1046, 1068, 1073, 1089, 1103, 1119, 1122, 1136, 1143, 1150, 1165, 1169, 1178, 1179, 1182, 1186, 1203, 1204, 1228, 1234, 1242, 1262, 1271, 1280, 1294, 1314, 1315, 1322, 1330, 1354, 1364, 1384, 1406, 1425, 1438, 1461, 1462, 1466, 1485, 1486, 1492, 1493, 1496, 1503, 1508, 1521, 1524, 1528, 1528, 1538, 1560, 1625, 1642, 1651, 1707, 2284, 2962, 2970, 2975, 2976, 2983, 3005, 3054, 3076, 3076, 3080, 3080, 3089, 3109, 3122, 3126, 3127, 3129, 3144, 3158, 3179, 3180, 3189, 3204, 3213, 3492, 3528, 3583
Zero-point energy: 272.5 kcal/mol
Entropy at 298.15 K (vibrations below 60 cm^-1 counted as 60): 674.5 J/(mol K)
Rotational constants (GHz): 0.423, 0.168, 0.164